A distorted molecule, calculated forces (kJ/mol/Å, ±0.9) and positions (Å). Atoms in the order of the SMILES, hydrogens last

## C=C(C#CC)/C=C\C(F)(F)F

Energy above the relaxed shape: 413.9 kJ/mol

{"atoms": ["C", "C", "C", "C", "C", "C", "C", "C", "F", "F", "F", "H", "H", "H", "H", "H", "H", "H"],
 "forces": [[162.7, -765.6, 264.0], [-488.0, -339.2, -268.8], [629.5, 918.6, 257.5], [-371.4, -413.0, -118.4], [48.0, -256.1, -453.7], [728.4, -452.9, 588.6], [-460.5, 43.1, -233.8], [-15.5, 453.9, -76.7], [-93.2, -209.7, 202.4], [38.3, 94.9, -12.0], [124.4, -317.8, -117.8], [-267.5, 710.5, -376.0], [90.1, 105.7, 59.2], [210.8, -1.4, 141.3], [-186.6, 225.0, 123.7], [-35.8, -20.3, 192.9], [-68.5, 96.6, -85.6], [-45.3, 127.8, -86.8]],
 "positions": [[-2.067, -0.445, -1.78], [-1.034, -0.438, -0.875], [-0.469, 0.703, -0.578], [0.236, 1.75, -0.325], [0.96, 3.0, 0.003], [-0.955, -1.669, -0.261], [0.273, -2.108, 0.708], [1.257, -1.278, 1.392], [2.076, -0.518, 0.468], [1.962, -2.019, 2.216], [0.672, -0.098, 2.148], [-2.405, 0.313, -2.189], [-2.623, -1.393, -2.053], [1.661, 2.634, 0.659], [0.351, 3.682, 0.426], [1.388, 3.35, -1.015], [-1.438, -2.641, -0.376], [0.305, -3.154, 1.143]]}